Bonds broken and formed (calculated, isolated molecules, 298.15 K, bond dissociation enthalpies in kJ/mol, ±2 kJ/mol)

C=COC(C#CC)C=Cc1ccncc1 + Br -> C=COC(Br)C=Cc1ccncc1 + C#CC: ΔH 15.9 kJ/mol
  broken: C-C in C=COC(C#CC)C=Cc1ccncc1 418.3, Br-H in Br 364.7
  formed: C-Br in C=COC(Br)C=Cc1ccncc1 209.0, C-H in C#CC 558.1

C=COC(C)C=CCOC + OO -> C=COC(O)C=CCOC + CO: ΔH -218.6 kJ/mol
  broken: C-C in C=COC(C)C=CCOC 311.6, O-O in OO 209.5
  formed: C-O in C=COC(O)C=CCOC 355.6, C-O in CO 384.1